Bonds broken and formed, computed (isolated molecules, 298.15 K, bond dissociation enthalpies in kcal/mol, ±0.6 kcal/mol):

CC(C)c1nsc(OC(F)(F)F)n1 + Cl (hydrogen chloride) → CCl (chloromethane) + CCc1nsc(OC(F)(F)F)n1; broken C-C in CC(C)c1nsc(OC(F)(F)F)n1 78.1, Cl-H in Cl (hydrogen chloride) 103.0; formed C-Cl in CCl (chloromethane) 83.6, C-H in CCc1nsc(OC(F)(F)F)n1 88.4; ΔH 181.1 - 172.0 = 9.1 kcal/mol